Bond dissociation enthalpy by substituent, computed (gas phase, 298.15 K, machine-learned potential, ±2 kJ/mol):

| substituent | molecule | product | bond dissociation enthalpy (kJ/mol) |
| --- | --- | --- | --- |
| vinyl | C=CCNC(=O)OCC=O | C=C[CH]NC(=O)OCC=O + [H] | 334.6 |
| formyl | O=CCNC(=O)OCC=O | O=C[CH]NC(=O)OCC=O + [H] | 336.5 |
| acetyl | CC(=O)CNC(=O)OCC=O | CC(=O)[CH]NC(=O)OCC=O + [H] | 342.0 |
| ethynyl | C#CCNC(=O)OCC=O | C#C[CH]NC(=O)OCC=O + [H] | 344.9 |
| phenyl | O=CCOC(=O)NCc1ccccc1 | O=CCOC(=O)N[CH]c1ccccc1 + [H] | 350.4 |
| carboxy | O=CCOC(=O)NCC(=O)O | O=CCOC(=O)N[CH]C(=O)O + [H] | 352.1 |
| methoxycarbonyl | COC(=O)CNC(=O)OCC=O | COC(=O)[CH]NC(=O)OCC=O + [H] | 353.0 |
| cyano | N#CCNC(=O)OCC=O | N#C[CH]NC(=O)OCC=O + [H] | 359.0 |
| carbamoyl | NC(=O)CNC(=O)OCC=O | NC(=O)[CH]NC(=O)OCC=O + [H] | 361.7 |
| nitro | O=CCOC(=O)NC[N+](=O)[O-] | O=CCOC(=O)N[CH][N+](=O)[O-] + [H] | 376.6 |
| aminomethyl | NCCNC(=O)OCC=O | NC[CH]NC(=O)OCC=O + [H] | 385.1 |
| mercapto | O=CCOC(=O)NCS | O=CCOC(=O)N[CH]S + [H] | 387.6 |
| cyclopropyl | O=CCOC(=O)NCC1CC1 | O=CCOC(=O)N[CH]C1CC1 + [H] | 390.6 |
| methylthio | CSCNC(=O)OCC=O | CS[CH]NC(=O)OCC=O + [H] | 390.9 |
| acetamido | CC(=O)NCNC(=O)OCC=O | CC(=O)N[CH]NC(=O)OCC=O + [H] | 393.4 |
| benzyl | O=CCOC(=O)NCCc1ccccc1 | O=CCOC(=O)N[CH]Cc1ccccc1 + [H] | 393.6 |
| dimethylamino | CN(C)CNC(=O)OCC=O | CN(C)[CH]NC(=O)OCC=O + [H] | 394.7 |
| ethyl | CCCNC(=O)OCC=O | CC[CH]NC(=O)OCC=O + [H] | 394.8 |
| H | CNC(=O)OCC=O | [CH2]NC(=O)OCC=O + [H] | 395.3 |
| amino | NCNC(=O)OCC=O | N[CH]NC(=O)OCC=O + [H] | 396.8 |
| methyl | CCNC(=O)OCC=O | C[CH]NC(=O)OCC=O + [H] | 397.1 |
| methylsulfonyl | CS(=O)(=O)CNC(=O)OCC=O | CS(=O)(=O)[CH]NC(=O)OCC=O + [H] | 398.7 |
| hydroxymethyl | O=CCOC(=O)NCCO | O=CCOC(=O)N[CH]CO + [H] | 398.8 |
| isopropyl | CC(C)CNC(=O)OCC=O | CC(C)[CH]NC(=O)OCC=O + [H] | 399.0 |
| trifluoromethyl | O=CCOC(=O)NCC(F)(F)F | O=CCOC(=O)N[CH]C(F)(F)F + [H] | 399.5 |
| bromo | O=CCOC(=O)NCBr | O=CCOC(=O)N[CH]Br + [H] | 401.4 |
| tert-butyl | CC(C)(C)CNC(=O)OCC=O | CC(C)(C)[CH]NC(=O)OCC=O + [H] | 401.6 |
| methoxy | COCNC(=O)OCC=O | CO[CH]NC(=O)OCC=O + [H] | 403.8 |
| hydroxy | O=CCOC(=O)NCO | O=CCOC(=O)N[CH]O + [H] | 406.2 |
| chloro | O=CCOC(=O)NCCl | O=CCOC(=O)N[CH]Cl + [H] | 406.4 |
| acetoxy | CC(=O)OCNC(=O)OCC=O | CC(=O)O[CH]NC(=O)OCC=O + [H] | 414.9 |
| fluoro | O=CCOC(=O)NCF | O=CCOC(=O)N[CH]F + [H] | 418.6 |